## Computed conformers (gas phase, atoms numbered as in the SMILES, hydrogens last, from a machine-learned potential, ±0.4 kJ/mol)

### C#C/C=C/N(C)CCl

conformer: shape | energy above the lowest (kJ/mol)
1: C3-C4-N5-C6 -8°; C4-N5-C7-Cl8 79° | 0.00
2: C3-C4-N5-C6 149°; C4-N5-C7-Cl8 75° | 3.64

### C#C/C=C/N(C)CP(C)C

1: C3-C4-N5-C6 5°; C4-N5-C7-P8 -86°; N5-C7-P8-C9 176° | 0.00
2: C3-C4-N5-C6 -4°; C4-N5-C7-P8 -91°; N5-C7-P8-C9 -48° | 3.08
3: C3-C4-N5-C6 161°; C4-N5-C7-P8 -103°; N5-C7-P8-C9 -50° | 5.10
4: C3-C4-N5-C6 7°; C4-N5-C7-P8 -77°; N5-C7-P8-C9 175° | 5.67
5: C3-C4-N5-C6 -171°; C4-N5-C7-P8 112°; N5-C7-P8-C9 -178° | 5.74

### C#C/C=C\N(C)CP(C)C

1: C3-C4-N5-C6 -172°; C4-N5-C7-P8 112°; N5-C7-P8-C9 -173° | 0.00
2: C3-C4-N5-C6 2°; C4-N5-C7-P8 -91°; N5-C7-P8-C9 174° | 1.96
3: C3-C4-N5-C6 -162°; C4-N5-C7-P8 103°; N5-C7-P8-C9 -47° | 2.13
4: C3-C4-N5-C6 13°; C4-N5-C7-P8 92°; N5-C7-P8-C9 47° | 3.67
5: C3-C4-N5-C6 -10°; C4-N5-C7-P8 -98°; N5-C7-P8-C9 -47° | 4.40

### C#CC/C=C\N(C)CB(O)O

1: C2-C3-C4-C5 106°; C4-C5-N6-C7 -73°; C5-N6-C8-B9 -155°; N6-C8-B9-O10 -163°; C8-B9-O10-H22 -177° | 0.00
2: C2-C3-C4-C5 -56°; C4-C5-N6-C7 157°; C5-N6-C8-B9 151°; N6-C8-B9-O10 -27°; C8-B9-O10-H22 -2° | 3.83
3: C2-C3-C4-C5 105°; C4-C5-N6-C7 -74°; C5-N6-C8-B9 -155°; N6-C8-B9-O10 -162°; C8-B9-O10-H22 4° | 9.43